Computed reaction enthalpies from bond strengths (gas phase, 298.15 K, bond dissociation enthalpies in kcal/mol, ±0.5 kcal/mol)

NCCSc1nn[nH]n1 + chlorine (ClCl) -> ClCSc1nn[nH]n1 + NCCl
Broken: C-C in NCCSc1nn[nH]n1 78.1, Cl-Cl in chlorine (ClCl) 57.8
Formed: C-Cl in ClCSc1nn[nH]n1 75.8, C-Cl in NCCl 81.9
ΔH = 135.9 - 157.7 = -21.8 kcal/mol